Computed geometry (gas phase, Å, at the energy minimum)

CC(=O)N[C@]1(C)CC[C@H](N)[C@@H]1F, C8H15FN2O:

Rotational constants (GHz): 1.278, 0.751, 0.692

27
CC(=O)N[C@]1(C)CC[C@H](N)[C@@H]1F
N 0.646 0.378 0.678
F -1.933 1.430 0.768
C -0.515 -0.696 -1.797
C 1.910 -0.039 0.939
H -0.996 -0.357 2.706
H 0.446 -0.309 -2.134
H -0.433 1.901 -2.515
C 2.976 1.018 0.773
C -1.411 0.499 -1.401
H -0.942 -1.277 -2.612
N -0.689 1.767 -1.546
C -0.496 -0.532 0.625
H 2.567 2.016 0.629
H -1.636 -1.811 1.924
C -0.776 -1.144 1.986
H 0.086 -1.708 2.330
H 0.534 1.254 0.188
H 3.614 1.007 1.653
C -1.691 0.250 0.085
H -1.117 -2.294 -0.442
H -1.292 2.537 -1.286
C -0.332 -1.540 -0.520
H 0.627 -2.046 -0.466
H -2.349 0.494 -1.963
H 3.591 0.756 -0.087
O 2.189 -1.178 1.284
H -2.578 -0.375 0.199

CC(=O)N[C@]1(C)CC[C@@H]2CCO[C@@H]21, C10H17NO2:

Rotational constants (GHz): 1.447, 0.578, 0.489

30
CC(=O)N[C@]1(C)CC[C@@H]2CCO[C@@H]21
C 0.292 -0.847 0.847
C 1.199 -1.732 -0.047
C -0.925 -2.732 0.396
H -0.136 0.049 -1.726
H 1.204 1.455 2.080
H 2.425 0.791 0.991
H -2.643 3.938 0.413
H -0.127 -2.503 -1.579
O -1.036 -1.349 0.706
H 2.748 -0.429 -0.843
C -2.613 2.909 0.066
C 1.763 -0.798 -1.129
C 0.763 0.355 -1.186
C -1.169 2.477 -0.045
C 0.227 -2.793 -0.589
O -0.325 3.195 -0.558
H -0.702 -3.302 1.305
H -3.058 2.879 -0.928
H -3.196 2.279 0.735
C 0.387 0.584 0.287
H 0.679 -3.780 -0.660
H -1.670 0.643 0.679
H -1.880 -3.060 -0.004
H 1.987 -2.205 0.537
C 1.483 1.338 1.033
H 1.624 2.322 0.593
H 1.148 1.257 -1.654
H 0.571 -0.880 1.905
H 1.876 -1.308 -2.085
N -0.896 1.248 0.460

CC(=O)N[C@]1(C)CSCCC[C@H]1OC(F)(F)F, C10H16F3NO2S:

Rotational constants (GHz): 0.469, 0.382, 0.258

33
CC(=O)N[C@]1(C)CSCCC[C@H]1OC(F)(F)F
H -3.450 0.435 -2.050
H 0.340 0.374 2.406
F 0.718 -2.562 -3.143
H 0.761 0.474 -1.036
C 2.844 0.837 0.371
O 0.558 -1.578 -1.230
C -0.474 -0.306 0.517
H -1.621 -1.505 1.879
S 0.524 2.308 1.037
H -1.400 0.106 -1.350
H 2.713 -1.209 -0.238
H 1.987 -0.913 1.324
C -2.855 0.311 0.042
N -1.580 0.076 -0.362
C -0.258 0.776 1.588
C -3.806 0.712 -1.060
H -3.936 1.792 -1.024
C 0.756 -0.405 -0.390
H -1.013 -2.399 0.477
H 2.881 1.256 -0.637
C 0.822 -1.402 -2.523
H 2.807 2.803 1.248
C 2.105 -0.499 0.321
H 0.086 -1.966 1.793
O -3.211 0.244 1.208
F 2.046 -0.908 -2.749
H 3.877 0.651 0.675
H -4.770 0.249 -0.873
H -1.233 1.034 1.992
C -0.774 -1.634 1.211
H 2.339 1.523 2.358
F -0.037 -0.543 -3.108
C 2.256 1.866 1.325

CC(=O)N[C@]1(/C=C/[C@@]23CCCCC[C@@H]2COCC3)CCOC1, C18H29NO3:

Rotational constants (GHz): 0.444, 0.186, 0.155

51
CC(=O)N[C@]1(/C=C/[C@@]23CCCCC[C@@H]2COCC3)CCOC1
C 0.905 -0.906 -0.113
H 3.224 -2.518 -0.885
H -4.386 -1.208 -0.481
H -2.362 -0.213 1.867
C -1.672 2.653 -1.321
H 1.421 -1.961 2.368
C -3.646 -1.811 -1.020
H 4.390 -1.392 2.552
C -1.520 0.042 -1.508
C -2.392 0.316 0.909
H 2.092 -3.290 0.252
H -0.918 -0.664 -2.091
N 3.190 -0.136 0.127
H -3.587 0.699 -1.664
C -1.622 -0.562 -0.094
H -0.286 -0.978 1.592
H 4.991 1.528 -0.506
C 2.257 -1.336 2.059
O 2.044 1.640 0.948
C -0.826 1.409 -1.596
H -1.690 -2.615 -0.754
H -2.782 0.423 -3.214
H -3.453 2.528 -0.090
H 2.195 -0.381 2.575
H 3.502 -2.842 3.046
C -2.350 -1.918 -0.233
H 4.101 -0.457 -0.155
H 4.596 2.550 0.891
O -3.425 -1.254 -2.302
H 0.034 1.416 -0.926
H -3.447 0.370 0.632
H -0.784 1.755 1.162
C -1.876 1.743 1.108
C -2.880 0.049 -2.195
O 3.932 -2.681 1.025
C 2.843 -2.503 0.135
C 2.230 -1.164 0.538
H 0.970 -0.732 -1.182
H -2.409 2.781 -2.116
C -2.384 2.714 0.043
H 3.815 2.848 -0.656
H -0.424 1.512 -2.608
C 3.582 -2.071 2.280
H -2.236 2.092 2.078
C 3.041 1.186 0.412
H -0.997 3.506 -1.404
H -2.553 -2.334 0.758
C -0.267 -0.836 0.515
H -2.307 3.732 0.427
H -4.073 -2.798 -1.186
C 4.196 2.069 0.001

CC(=O)N[C@]1(/C=N\OC(=O)O)[C@@H](O)[C@H](C)CC[C@H]1C(F)(F)F, C12H17F3N2O5:

Rotational constants (GHz): 0.388, 0.252, 0.199

39
CC(=O)N[C@]1(/C=N\OC(=O)O)[C@@H](O)[C@H](C)CC[C@H]1C(F)(F)F
O -0.477 2.154 1.373
C 2.337 -0.162 2.010
F 2.073 -2.805 -1.121
H -1.204 -0.310 1.813
C -3.111 -2.008 -1.552
H -0.661 1.470 -3.706
H 2.287 1.798 3.928
C -1.153 -0.441 0.740
O -2.127 -1.195 -1.109
O -3.036 -1.958 -2.892
C -1.271 1.468 -1.635
N -2.173 -1.065 0.300
F 0.516 -1.815 -2.204
H 2.021 -0.345 -0.636
H 0.493 0.431 2.902
O -3.883 -2.649 -0.914
N -0.207 0.691 -1.288
F 0.046 -2.923 -0.415
O -1.943 2.098 -0.830
C 0.942 -2.104 -0.960
C 1.773 -1.342 1.243
C -1.571 1.487 -3.109
C 1.222 -0.874 -0.105
H -1.087 2.289 0.623
H 0.112 0.108 -2.041
H 1.046 2.823 3.191
C 1.262 0.878 2.265
H 0.977 -1.822 1.817
H 2.756 -0.495 2.960
H 1.308 1.865 0.358
C 1.826 2.095 2.986
H 2.592 2.576 2.374
C 0.066 0.156 0.053
H -2.156 0.598 -3.349
C 0.576 1.319 0.973
H -3.718 -2.557 -3.215
H -2.152 2.372 -3.341
H 3.159 0.286 1.442
H 2.542 -2.092 1.071